Reaction enthalpies from bond strengths, calculated (gas phase, 298.15 K, bond dissociation enthalpies in kJ/mol, ±2 kJ/mol):

CS(=O)(=O)OC=CCS + O → CS(=O)(=O)O + OC=CCS; broken S-O in CS(=O)(=O)OC=CCS 225, O-H in O 496; formed S-O in CS(=O)(=O)O 378, O-H in OC=CCS 346; ΔH 721 - 724 = -3 kJ/mol

CSC=CCBr + OO → CSC=CC(O)Br + O; broken C-H in CSC=CCBr 345, O-O in OO 210; formed C-O in CSC=CC(O)Br 333, H-O in O 496; ΔH 555 - 829 = -274 kJ/mol